Geometry (computed, gas phase, Å, at the energy minimum):

C[Si](C)(CCl)[C@@H]1C[C@@H](/N=N/c2nnon2)CO1, C8H14ClN5O2Si:

31
C[Si](C)(CCl)[C@@H]1C[C@@H](/N=N/c2nnon2)CO1
H -0.75 0.17 0.98
H 2.88 0.63 0.84
C 0.24 0.02 -0.92
H -0.01 -2.56 2.93
N -0.70 6.07 -0.87
H 2.11 1.09 -1.38
O 1.20 -0.51 1.12
C -2.40 -2.37 -0.29
C -0.08 -0.53 0.47
O 0.33 6.52 -1.73
N 1.15 5.48 -1.98
H 0.67 -0.75 -1.56
N 0.67 2.40 -0.61
N 1.26 3.23 -1.33
H 0.14 -4.50 -0.08
Si -0.75 -2.28 0.57
C 0.49 -3.46 -0.18
H -0.63 0.44 -1.42
H -3.11 -1.67 0.16
H -2.82 -3.37 -0.22
C -0.94 -2.69 2.39
H 1.47 1.52 1.48
H 0.64 -3.26 -1.24
H -1.30 -3.71 2.56
N -0.50 4.86 -0.63
C 1.31 1.09 -0.64
H -2.30 -2.12 -1.35
C 1.80 0.74 0.78
H 1.45 -3.38 0.33
Cl -2.14 -1.59 3.15
C 0.64 4.49 -1.31

Rotational constants (GHz): 0.762, 0.144, 0.134

CC(=O)O/C=C(/C1CC1)C(C)(C)C, C11H18O2:

31
CC(=O)O/C=C(/C1CC1)C(C)(C)C
H -2.57 -1.61 0.69
H -2.72 0.36 -1.58
H -0.98 1.70 1.44
C 1.15 -0.29 -0.36
H -1.03 0.35 -2.10
C 0.13 -1.64 1.37
H 1.61 -2.94 2.37
O 3.40 0.45 -1.58
C 0.26 -1.23 2.81
H -0.49 2.06 -0.22
H -2.21 -0.45 1.97
C 1.40 -1.91 2.11
C 2.21 2.02 -2.96
C -1.33 0.07 0.04
C -2.43 -0.55 0.91
C 0.03 -0.60 0.31
H 3.18 2.25 -3.39
H -0.30 -1.78 3.55
C -1.24 1.56 0.39
H 1.53 1.65 -3.73
H -3.37 -0.04 0.70
H -1.82 -1.16 -1.67
H -0.50 -2.50 1.21
O 1.17 0.69 -1.34
H 2.27 -1.31 1.89
C 2.37 0.97 -1.90
H 2.10 -0.76 -0.19
H 1.76 2.91 -2.53
H -2.21 2.04 0.21
H 0.37 -0.17 3.01
C -1.74 -0.11 -1.42

Rotational constants (GHz): 1.071, 0.551, 0.407

CS(=O)(=O)[C@@H](O)NN(C=O)c1nsc(F)n1, C5H7FN4O4S2:

23
CS(=O)(=O)[C@@H](O)NN(C=O)c1nsc(F)n1
H 0.93 1.52 -1.06
F 3.64 -0.43 3.29
C 2.98 -0.24 2.18
N 0.68 -1.24 -0.13
C -0.56 0.39 -1.43
C 0.27 -2.53 0.21
N 2.11 0.60 0.11
C 1.66 -0.56 0.55
O -0.81 0.96 1.17
C -2.69 1.86 -0.37
N 2.13 -1.09 1.72
H -2.09 2.73 -0.58
H -1.26 0.27 -2.26
O -2.38 -0.69 0.16
O -0.42 -3.18 -0.52
N 0.28 -0.78 -1.41
H 0.66 -2.85 1.18
S -1.62 0.53 0.07
S 3.21 1.16 1.22
H -3.32 2.02 0.51
H -0.22 -1.58 -1.79
O 0.12 1.58 -1.60
H -3.30 1.56 -1.22

Rotational constants (GHz): 0.714, 0.329, 0.283

COc1cnc(C)nc1C(=O)O[C@@H]1CCCC[C@@H]2CSCC[C@@H]2N1, C17H25N3O3S:

49
COc1cnc(C)nc1C(=O)O[C@@H]1CCCC[C@@H]2CSCC[C@@H]2N1
H -1.33 -1.22 0.38
H 1.78 0.65 2.67
H -2.05 -1.18 2.36
H 0.43 -1.84 -7.03
H -0.09 -2.94 -5.75
H -3.60 -0.19 1.10
O 0.45 1.53 -1.45
H -4.07 1.31 0.35
H -2.27 -1.46 4.80
H 3.98 -0.30 -4.73
C 1.15 -0.16 4.56
H 4.67 1.50 -3.46
C 0.41 0.37 -1.79
C 4.54 0.88 -2.57
C 0.85 0.52 3.23
N 2.16 -1.02 -5.36
C -0.99 -0.24 0.05
O -0.25 -0.60 -1.16
H 1.83 0.44 5.15
H 5.06 -0.07 -2.69
C 2.94 -0.41 -4.46
H -1.00 -1.46 -6.03
H -1.88 2.22 1.70
H -3.27 0.40 3.70
O 3.16 0.68 -2.29
C -1.49 -0.50 3.02
C 0.88 -1.18 -5.05
H 4.94 1.40 -1.70
N 0.31 -0.77 -3.91
C -2.34 0.75 3.23
H 0.43 1.51 3.40
H -0.83 -2.23 4.14
H -1.86 1.39 3.97
C -1.31 -1.27 4.33
H 1.61 -1.13 4.39
H -1.83 1.59 -0.66
H -2.67 0.14 -1.20
H -0.10 1.30 1.03
S -0.33 -0.38 5.57
C -0.00 -1.89 -6.03
H -3.50 2.27 2.32
C 2.44 0.07 -3.25
C -2.19 0.61 -0.34
C 1.08 -0.15 -3.03
C -3.21 0.79 0.78
H 0.33 -1.30 2.25
C -0.11 -0.30 2.36
C -2.72 1.58 2.00
N -0.13 0.30 1.04

Rotational constants (GHz): 0.433, 0.101, 0.089